# Dissociation curves (computed, isolated molecules, molecules kept rigid in the shapes that they have in contact, zero with the same shapes far apart, ±0.1 kcal/mol)

## C#CC[C@@H](N)F and CC, C···C

distance (Å),interaction energy (kcal/mol)
3.34,-0.7
3.54,-1.8
3.74,-2.1
3.94,-1.9
4.14,-1.6
4.44,-1.2
4.74,-0.9
5.24,-0.5
5.74,-0.3
6.74,-0.1
7.74,-0.1
9.74,0.0

## C[C@@H](Br)CCN and F, N···H

distance (Å),interaction energy (kcal/mol)
1.26,-3.0
1.46,-12.4
1.66,-14.3
1.86,-13.3
2.06,-11.4
2.36,-8.4
2.66,-5.9
3.16,-3.3
3.66,-2.0
4.66,-0.8
5.66,-0.3
7.66,-0.1

## C=NC[C@@H]1CO1 and O, O···H

distance (Å),interaction energy (kcal/mol)
1.50,-2.8
1.70,-6.9
1.90,-7.8
2.10,-7.3
2.30,-6.4
2.60,-5.0
2.90,-3.7
3.40,-2.3
3.90,-1.4
4.90,-0.5
5.90,-0.2
7.90,-0.1